**Proton affinities (computed, isolated molecules, 298.15 K, ±2 kJ/mol)**

Nc1ncccc1F:

ion formed       atom  proton affinity (kJ/mol)
Nc1[nH+]cccc1F   N     925
[NH3+]c1ncccc1F  N     853

Nc1ncccc1O:

ion formed       atom  proton affinity (kJ/mol)
Nc1[nH+]cccc1O   N     954
[NH3+]c1ncccc1O  N     884

Nc1ncccc1S:

ion formed       atom  proton affinity (kJ/mol)
Nc1[nH+]cccc1S   N     938
[NH3+]c1ncccc1S  N     869
Nc1ncccc1[SH2+]  S     776

2-carboxymethylpyridine (O=C(O)Cc1ccccn1):

ion formed           atom  proton affinity (kJ/mol)
O=C(O)Cc1cccc[nH+]1  N     956

O=C(O)Cc1cccnc1-c1ccccc1:

ion formed                    atom  proton affinity (kJ/mol)
O=C(O)Cc1ccc[nH+]c1-c1ccccc1  N     967
OC(=[OH+])Cc1cccnc1-c1ccccc1  O     842

O=C(O)Cc1cccnc1B(O)O:

ion formed                atom  proton affinity (kJ/mol)
O=C(O)Cc1ccc[nH+]c1B(O)O  N     960
OB(O)c1ncccc1CC(O)=[OH+]  O     868